# Reaction energies, calculated (gas phase, 298.15 K, machine-learned potential, ±2 kJ/mol)

| reaction | reaction enthalpy (kJ/mol) |
| --- | --- |
| CSSCC(N)=O + chlorine, ClCl → CSSC(Cl)C(N)=O + hydrogen chloride, Cl | -109.5 |
| CP(C)NC(=O)O + water, O → CP(C)N + O=C(O)O | 30.0 |
| OCCc1cn[nH]n1 + chlorine, ClCl → OCC(Cl)c1cn[nH]n1 + hydrogen chloride, Cl | -118.9 |
| C=C(C)[SiH2]CCl + hydrogen chloride, Cl → CC(CCl)[SiH2]CCl | -56.7 |
| NC=CC=CCCO + 1,3-butadiene, C=CC=C → NC1CC=CCC1C=CCCO | -132.5 |
| C#CCC(C)(C)CO + hydrogen, [H][H] → C=CCC(C)(C)CO | -162.2 |
| [C-]#[N+]CS(C)=O + chlorine, ClCl → [C-]#[N+]CS(=O)CCl + hydrogen chloride, Cl | -101.3 |
| C=CC=[N+](C)[O-] + hydrogen, [H][H] → CCC=[N+](C)[O-] | -111.5 |
| O=C(O)N1CCCC1=O + chlorine, ClCl → O=C(O)N1CC(Cl)CC1=O + hydrogen chloride, Cl | -117.8 |
| CC(=O)OC(C)N=[N+]=[N-] + chlorine, ClCl → CC(N=[N+]=[N-])OC(=O)CCl + hydrogen chloride, Cl | -94.5 |
| COC(=O)C(=O)P(C)C + water, O → COC(=O)C(O)(O)P(C)C | -30.8 |
| CC(=O)C(O)C(=O)CO + methanol, CO → COC(C)(O)C(O)C(=O)CO | -36.3 |